Computed geometry (gas phase, Å, at the energy minimum)

43
C18H21NO2S
C -2.79 -1.16 1.73
H 1.50 -1.62 -2.05
C 0.85 -0.85 -0.15
C -2.17 1.48 1.10
H -1.92 2.50 0.85
H 0.06 -0.17 0.18
O 1.30 -3.27 -0.07
C 0.37 -2.25 0.24
H 1.85 -0.62 1.71
C -1.68 0.91 2.27
H 0.72 1.82 0.61
C 0.97 -0.75 -1.67
H -3.21 2.49 -2.58
C 2.11 -0.50 0.65
N -2.76 2.12 -1.76
C 1.24 1.82 -1.51
C 2.47 -3.17 0.69
H 0.15 -2.28 1.32
H -0.54 -2.50 -0.30
H 1.49 0.60 -3.25
C -0.20 2.03 -1.67
H -1.07 1.50 2.94
C -3.57 1.31 -0.99
S 3.44 -1.69 0.31
H 3.51 0.91 -0.24
C -1.99 -0.41 2.58
C 1.62 1.93 -0.00
H 3.09 -4.03 0.47
H 1.76 2.62 -2.04
C 2.67 0.92 0.46
C -1.40 2.09 -1.74
H -3.03 -2.19 1.98
C 1.68 0.50 -2.18
H 2.22 -3.15 1.76
H -1.60 -0.85 3.49
O -4.72 1.11 -1.32
H 2.76 0.39 -2.06
H -3.95 -1.15 -0.09
C -2.97 0.73 0.24
C -3.30 -0.59 0.57
H 1.99 2.94 0.18
H 3.08 1.25 1.41
H -0.04 -0.78 -2.08

Structure: O=C(NC#C[C@@H]1CC[C@H]2COCS[C@H]2CC1)c1ccccc1